**Enthalpies of isomers, calculated (gas phase, 298.15 K, ±1.3 kJ/mol)**

C12H17F3N2O3S

isomer: relative enthalpy (kJ/mol)
NC(=O)[C@H]1CS[C@H](C(=O)N[C@@H]2CCC[C@@H]2OC(F)(F)F)C1: 0.0
NC(=O)[C@H]1CS[C@@H](C(=O)N[C@H]2CCC[C@@H]2OC(F)(F)F)C1: 4.0
NC(=O)[C@H]1CS[C@H](C(=O)N[C@@H]2CCC[C@H]2OC(F)(F)F)C1: 13.2
NC(=O)[C@H]1CS[C@@H](C(=O)N[C@H]2CCC[C@H]2OC(F)(F)F)C1: 13.5

C14H25N3O3S

CCOc1nccn1/C(=N\O[C@](C)(CS)CC(C)C)OC: 0.0
CCOc1nccn1/C(=N/O[C@](C)(CS)CC(C)C)OC: 10.9

C7H10F2N6O

CO[C@H]1Nc2nc(NN)nnc2[C@@H]1C(F)F: 0.0
CO[C@H]1Nc2nc(NN)nnc2[C@H]1C(F)F: 9.5

C11H9F3O2

O=C(/C=C/CO)c1ccc(C(F)(F)F)cc1: 0.0
O=C(/C=C\CO)c1ccc(C(F)(F)F)cc1: 2.5

C11H11F2N7O

NNc1cc(C(F)F)cnc1[C@H](O)/N=N/c1cccnn1: 0.0
NNc1cc(C(F)F)cnc1[C@H](O)/N=N\c1cccnn1: 24.1

C15H23N5O3

Nc1[nH]ncc1NC(=O)[C@H]1CC[C@H]1O[C@H]1C[C@@H]2CCN[C@@H]2CO1: 0.0
Nc1[nH]ncc1NC(=O)[C@H]1CC[C@H]1O[C@H]1C[C@H]2CCN[C@H]2CO1: 14.5
Nc1[nH]ncc1NC(=O)[C@H]1CC[C@H]1O[C@@H]1C[C@@H]2CCN[C@H]2CO1: 18.9
Nc1[nH]ncc1NC(=O)[C@H]1CC[C@H]1O[C@H]1C[C@H]2CCN[C@@H]2CO1: 20.5

C7H12O3

CCOC(=O)/C=C/CCO: 0.0
CCOC(=O)/C=C\CCO: 0.2

C15H26N2O4S2

O=C[C@H]1CS[C@H]2CCO[C@@H](NS(=O)(=O)[C@H]3CCCNC3)C[C@@H]2C1: 0.0
O=C[C@H]1CS[C@H]2CCO[C@H](NS(=O)(=O)[C@@H]3CCCNC3)C[C@H]2C1: 11.6
O=C[C@H]1CS[C@H]2CCO[C@H](NS(=O)(=O)[C@H]3CCCNC3)C[C@@H]2C1: 12.5
O=C[C@H]1CS[C@H]2CCO[C@H](NS(=O)(=O)[C@H]3CCCNC3)C[C@H]2C1: 27.9